# Computed electron affinities of radicals (gas phase, 298.15 K, from a machine-learned potential, ±0.5 kcal/mol)

radical	anion	electron affinity (kcal/mol)
[C]#CCC1(Cl)CSSC1Cl	[C-]#CCC1(Cl)CSSC1Cl	83.6